Conformers, computed (gas phase, atoms numbered as in the SMILES, hydrogens last, ±0.1 kcal/mol)

CN[C@H]1CC[C@@H]2CCC[C@H]2C1

conformer,shape,energy above the lowest (kcal/mol)
1,C1-N2-C3-C4 73°; N2 on C3 equatorial; C7 on C6 equatorial; C9 on C10 equatorial,0.00
2,C1-N2-C3-C4 166°; N2 on C3 equatorial; C7 on C6 equatorial; C9 on C10 equatorial,0.00
3,C1-N2-C3-C4 -63°; N2 on C3 equatorial; C7 on C6 equatorial; C9 on C10 equatorial,1.83

CN[C@H]1CC[C@H]2CCCC[C@]21S(=O)(=O)[C@]12CCC[C@H]1CNCN2

conformer,shape,energy above the lowest (kcal/mol)
1,C1-N2-C3-C4 66°; C10-C11-S12-O13 -64°; C11-S12-C15-C16 -64°; hydrogen bond N2-H···N23 2.03 Å,0.00
2,C1-N2-C3-C4 63°; C10-C11-S12-O13 -62°; C11-S12-C15-C16 -71°; hydrogen bond N2-H···N23 2.15 Å,1.77
3,C1-N2-C3-C4 67°; C10-C11-S12-O13 -67°; C11-S12-C15-C16 -69°; hydrogen bond N2-H···N23 2.02 Å,4.78
4,C1-N2-C3-C4 64°; C10-C11-S12-O13 -169°; C11-S12-C15-C16 -59°,5.20
5,C1-N2-C3-C4 71°; C10-C11-S12-O13 -59°; C11-S12-C15-C16 -72°; hydrogen bond N23-H···N2 1.99 Å,5.80

CN[C@H]1CC[C@H]2CCCC[C@@]21S(=O)(=O)[C@@]12CCC[C@@H]1CNCN2

conformer,shape,energy above the lowest (kcal/mol)
1,C1-N2-C3-C4 73°; C10-C11-S12-O13 -157°; C11-S12-C15-C16 76°; hydrogen bond N2-H···N23 2.28 Å,0.00
2,C1-N2-C3-C4 78°; C10-C11-S12-O13 -57°; C11-S12-C15-C16 71°,2.30
3,C1-N2-C3-C4 69°; C10-C11-S12-O13 37°; C11-S12-C15-C16 50°; hydrogen bond N2-H···N23 1.98 Å; hydrogen bond N23-H···O14 2.23 Å,2.90
4,C1-N2-C3-C4 72°; C10-C11-S12-O13 -140°; C11-S12-C15-C16 -169°; hydrogen bond N2-H···O13 2.16 Å,3.68

CN[C@H]1CC[C@@H]2CCCC[C@]21S(=O)(=O)[C@]12CCC[C@@H]1CNCN2

conformer,shape,energy above the lowest (kcal/mol)
1,C1-N2-C3-C4 73°; C10-C11-S12-O13 164°; C11-S12-C15-C16 -89°; hydrogen bond N21-H···O13 2.27 Å,0.00
2,C1-N2-C3-C4 71°; C10-C11-S12-O13 -153°; C11-S12-C15-C16 -49°; C5 on C6 equatorial; S12 on C11 axial; C3 on C11 equatorial; S12 on C15 axial; C16 on C15 equatorial; C18 on C19 equatorial,2.54
3,C1-N2-C3-C4 73°; C10-C11-S12-O13 -29°; C11-S12-C15-C16 -47°; C5 on C6 equatorial; S12 on C11 axial; C3 on C11 equatorial; S12 on C15 axial; C16 on C15 equatorial; C18 on C19 equatorial,4.53
4,C1-N2-C3-C4 160°; C10-C11-S12-O13 169°; C11-S12-C15-C16 -100°,4.59
5,C1-N2-C3-C4 67°; C10-C11-S12-O13 -179°; C11-S12-C15-C16 -10°; hydrogen bond N23-H···O13 2.12 Å,5.21